## Reaction enthalpies from bond strengths (computed, gas phase, 298.15 K, bond dissociation enthalpies in kJ/mol, ±2 kJ/mol)

N#CC1CC(O)OC1=O + Br → N#CC1CC(Br)OC1=O + O; broken C-O in N#CC1CC(O)OC1=O 425, Br-H in Br 365; formed C-Br in N#CC1CC(Br)OC1=O 286, O-H in O 496; ΔH 790 - 782 = 8 kJ/mol